# Computed bonds broken and formed (gas phase, 298.15 K, bond dissociation enthalpies in kcal/mol, from a machine-learned potential, ±0.6 kcal/mol)

C=CCSC=CCN + F (hydrogen fluoride) → NCF + C=CCSC=C
Broken: C-C in C=CCSC=CCN 93.7, F-H in F (hydrogen fluoride) 136.3
Formed: C-F in NCF 113.6, C-H in C=CCSC=C 111.0
ΔH = 230.0 - 224.6 = 5.4 kcal/mol

CC(C)C1CCC1c1ccc([N+](=O)[O-])cc1 + N (ammonia) → CC(C)C1CCC1c1ccc(N)cc1 + O=[NH+][O-]
Broken: C-N in CC(C)C1CCC1c1ccc([N+](=O)[O-])cc1 74.5, N-H in N (ammonia) 107.2
Formed: C-N in CC(C)C1CCC1c1ccc(N)cc1 103.9, N-H in O=[NH+][O-] 70.4
ΔH = 181.7 - 174.3 = 7.4 kcal/mol

CC#CCC(=O)C=C(O)c1cccs1 + CCl (chloromethane) → CC=C(O)c1cccs1 + CC#CCC(=O)Cl
Broken: C-C in CC#CCC(=O)C=C(O)c1cccs1 112.3, C-Cl in CCl (chloromethane) 83.6
Formed: C-C in CC=C(O)c1cccs1 103.3, C-Cl in CC#CCC(=O)Cl 84.0
ΔH = 195.9 - 187.3 = 8.6 kcal/mol